**Conformers, calculated (gas phase, atoms numbered as in the SMILES, hydrogens last, machine-learned potential, ±0.004 eV)**

C[C@@H](CS(C)(=O)=O)OC(=O)C[N+](=O)[O-]:

conformer: shape | relative energy (eV)
1: C1-C2-C3-S4 -173°; C2-C3-S4-C5 -88°; C1-C2-O8-C9 80°; C2-O8-C9-O10 1°; O8-C9-C11-N12 13° | 0.000
2: C1-C2-C3-S4 179°; C2-C3-S4-C5 60°; C1-C2-O8-C9 137°; C2-O8-C9-O10 -10°; O8-C9-C11-N12 160° | 0.007
3: C1-C2-C3-S4 -89°; C2-C3-S4-C5 -77°; C1-C2-O8-C9 161°; C2-O8-C9-O10 2°; O8-C9-C11-N12 -172° | 0.050
4: C1-C2-C3-S4 56°; C2-C3-S4-C5 65°; C1-C2-O8-C9 84°; C2-O8-C9-O10 0°; O8-C9-C11-N12 -4° | 0.056
5: C1-C2-C3-S4 75°; C2-C3-S4-C5 -175°; C1-C2-O8-C9 169°; C2-O8-C9-O10 -8°; O8-C9-C11-N12 167° | 0.062

Cc1ccc([C@@](N)(O)CC=O)cc1:

1: C4-C5-C6-N7 -128°; C5-C6-N7-H19 172°; C5-C6-O8-H21 71°; C5-C6-C9-C10 -67°; C6-C9-C10-O11 -19°; hydrogen bond O8-H···O11 1.96 Å | 0.000
2: C4-C5-C6-N7 59°; C5-C6-N7-H19 -28°; C5-C6-O8-H21 -89°; C5-C6-C9-C10 -177°; C6-C9-C10-O11 -81°; hydrogen bond N7-H···O11 2.26 Å | 0.080
3: C4-C5-C6-N7 -122°; C5-C6-N7-H19 -27°; C5-C6-O8-H21 -90°; C5-C6-C9-C10 -177°; C6-C9-C10-O11 -81°; hydrogen bond N7-H···O11 2.26 Å | 0.081
4: C4-C5-C6-N7 36°; C5-C6-N7-H19 46°; C5-C6-O8-H21 -161°; C5-C6-C9-C10 68°; C6-C9-C10-O11 21°; hydrogen bond N7-H···O11 2.15 Å | 0.088
5: C4-C5-C6-N7 -166°; C5-C6-N7-H19 175°; C5-C6-O8-H21 -63°; C5-C6-C9-C10 66°; C6-C9-C10-O11 10°; hydrogen bond N7-H···O11 2.25 Å | 0.116